Geometry (calculated, isolated molecules, Å, at the energy minimum):

N#CC/C=C\C=N/Br, C5H5BrN2

13
C5H5BrN2
N 2.2851 1.0692 -1.5452
H -0.5566 -1.4438 -0.6910
H -0.7353 -2.0258 0.9534
C 0.6639 0.7835 0.3133
H -0.7367 0.3875 1.8020
C -0.3296 0.0640 0.8526
H 0.9102 -0.3250 -1.5624
C -0.9476 -1.1859 0.2895
Br 3.0734 2.5177 -0.6137
N -3.5504 -0.9300 0.1236
H 1.0274 1.6482 0.8486
C 1.2995 0.4932 -0.9614
C -2.4033 -1.0529 0.1906

Rotational constants (GHz): 6.398, 0.402, 0.394

N#CC/C=C\C=N\Br, C5H5BrN2

13
C5H5BrN2
H 1.9592 -0.6028 -1.1156
H -0.0751 0.9819 2.0579
C 1.0101 -0.0639 -1.1031
Br -3.2424 -2.0343 1.7810
C 1.0220 0.8818 -2.2224
C 0.8516 0.6524 0.2098
N 1.0379 1.6423 -3.0924
C -1.1323 -0.5916 1.0388
N -1.9254 -0.7135 2.0384
H 1.5780 1.4315 0.4011
H -1.2282 -1.1983 0.1424
C -0.0789 0.4080 1.1414
H 0.2233 -0.7933 -1.2774

Rotational constants (GHz): 4.290, 0.396, 0.373

O=S(=O)(Nc1ncn[nH]1)c1cccnc1, C7H7N5O2S

22
C7H7N5O2S
H 4.3000 0.2256 -0.4877
H 2.7986 1.7600 0.7550
N 2.8183 -0.6325 -1.6190
C 0.5963 0.1561 -1.2234
C 1.5119 -0.6627 -1.8802
N -2.1506 0.5476 1.3415
N -1.7279 -1.0113 -0.4509
N -2.0711 0.5751 2.6969
H 0.3421 1.7129 0.2429
C 3.2360 0.2240 -0.6831
H 1.1761 -1.3485 -2.6461
C 1.0375 1.0556 -0.2585
C -1.6326 -0.6363 2.9706
O -1.2578 -0.6635 -2.8285
C 2.3949 1.0835 0.0170
O -1.7213 1.2798 -1.3264
H -1.4616 -0.9594 3.9816
H -1.4726 -1.9793 -0.5942
N -1.4034 -1.4354 1.8883
S -1.1139 0.0166 -1.5909
H -2.4550 1.3398 0.8020
C -1.7437 -0.6477 0.8933

Rotational constants (GHz): 0.853, 0.468, 0.365

c1cc2c(c(N[C@@H]3CCCCO3)c1)CCC2, C14H19NO

35
C14H19NO
C 0.7747 0.1169 -1.4972
H -2.5382 0.0513 4.1100
C -1.4461 0.0338 4.1596
C 0.1161 -1.7680 0.6277
N 0.4879 0.5299 -0.1688
C 0.0369 -0.3823 0.7917
H -1.1114 -1.2597 -3.7804
H -1.1714 -0.3822 5.1281
H -1.4960 2.2315 4.3241
C -0.1648 -0.8612 -3.4225
C -0.6569 1.5441 2.4049
C 1.3814 1.2568 -2.2961
H 0.4774 -2.1873 -0.2992
H -0.2244 -3.6913 1.4896
H -1.1474 -2.8080 3.6175
C -0.8644 1.4387 3.9274
C -0.2990 -2.6237 1.6450
H -0.3828 0.9924 -4.4559
H 0.5530 -1.6907 -3.3539
H 0.5800 -0.2008 -5.3274
C 0.3784 0.2183 -4.3404
H 1.9994 1.6584 -4.3282
H 2.3005 1.5841 -1.8107
H 0.6748 2.0917 -2.2831
H 0.1064 1.5068 4.4193
C -0.8177 -2.1337 2.8392
O -0.4193 -0.3472 -2.1254
H 0.0195 1.4212 -0.1228
H 2.4347 0.0646 -3.7383
H 1.4870 -0.7179 -1.4581
H -1.5384 1.9722 1.9156
C 1.6415 0.8179 -3.7339
C -0.8985 -0.7562 2.9986
H 0.1963 2.1732 2.1466
C -0.4691 0.1064 1.9974

Rotational constants (GHz): 1.261, 0.274, 0.240

CN(C)C(=O)CC(=O)C=O, C6H9NO3

19
C6H9NO3
H 0.5946 -2.8262 0.8734
C -0.1859 2.6349 -1.5686
C 0.9437 -1.8821 0.4546
N 0.1157 -0.8024 0.9433
C -0.4339 0.1576 0.1665
C -0.8449 1.3128 -1.9267
H -0.6473 0.1368 2.6224
H 0.8977 -1.9530 -0.6255
H -0.7003 -0.8026 -1.7638
H 0.9412 -0.6246 2.8564
O -1.1033 1.0814 0.6160
H -0.5141 -1.6314 2.7562
C -0.2189 0.0748 -1.3366
H -0.8289 3.5189 -1.6906
O 0.9759 2.6978 -1.2526
H 0.8451 0.0616 -1.5753
O -1.7838 1.3092 -2.6854
H 1.9837 -1.7380 0.7534
C -0.0363 -0.7255 2.3829

Rotational constants (GHz): 2.375, 0.806, 0.764

FC(F)(F)[C@@H]([SiH3])c1ccccc1, C8H9F3Si

21
C8H9F3Si
H -1.0523 1.4620 -0.7080
Si 1.7550 0.2956 -1.8415
H 1.1688 1.6195 -2.1073
H 0.8878 -1.6133 1.5525
H 2.8767 0.4249 -0.8953
F -0.1560 -2.0193 -2.9038
H 0.9931 -1.7343 -0.7165
C -0.8940 1.0488 2.6501
C 0.4720 -0.8138 -0.9894
H -1.8212 2.5072 1.3779
C 0.2975 -0.7072 1.5133
C -1.2261 1.6061 1.4208
F -1.5645 -1.9858 -1.2780
H -1.2291 1.5143 3.5659
F -1.2778 -0.2283 -2.4859
C -0.0302 -0.1556 0.2750
C -0.6375 -1.2585 -1.9097
H 0.1355 -0.5520 3.6439
C -0.1276 -0.1096 2.6938
H 2.2214 -0.3154 -3.0982
C -0.7915 1.0148 0.2404

Rotational constants (GHz): 1.335, 0.562, 0.503